# Bond lengths and angles (computed, gas phase, atoms numbered as in the SMILES, hydrogens last)

## C#C[C@H]1SC[C@@](C#N)(S(=O)(=O)Nc2ccccn2)[C@H]1CO

bond	length (Å)
C1#C2	1.205
C2-C3	1.453
C3-S4	1.839
S4-C5	1.822
C5-C6	1.538
C6-C7	1.468
C7#N8	1.157
C6-S9	1.828
S9=O10	1.421
S9=O11	1.429
S9-N12	1.631
N12-C13	1.427
C13:C14	1.391
C14:C15	1.385
C15:C16	1.390
C16:C17	1.386
C17:N18	1.337
C6-C19	1.553
C19-C20	1.529
C20-O21	1.422
C19-C3	1.542
N18:C13	1.327

angle	value (degrees)
C1-C2-C3	178.7
C2-C3-S4	111.0
C2-C3-C19	115.2
S4-C3-C19	105.8
C3-S4-C5	93.8
S4-C5-C6	106.1
C5-C6-C7	110.1
C5-C6-S9	108.8
C5-C6-C19	107.4
C7-C6-S9	106.8
C7-C6-C19	108.4
S9-C6-C19	115.3
C6-C7-N8	177.1
C6-S9-O10	106.9

## C#C[C@H]1SC[C@@](C#N)(S(=O)(=O)Nc2ccccn2)[C@@H]1CO

bond	length (Å)
C1#C2	1.205
C2-C3	1.455
C3-S4	1.832
S4-C5	1.808
C5-C6	1.539
C6-C7	1.463
C7#N8	1.157
C6-S9	1.833
S9=O10	1.424
S9=O11	1.422
S9-N12	1.630
N12-C13	1.419
C13:C14	1.392
C14:C15	1.384
C15:C16	1.391
C16:C17	1.384
C17:N18	1.338
C6-C19	1.548
C19-C20	1.529
C20-O21	1.414
C19-C3	1.547
N18:C13	1.331

angle	value (degrees)
C1-C2-C3	179.0
C2-C3-S4	112.3
C2-C3-C19	111.7
S4-C3-C19	108.5
C3-S4-C5	93.8
S4-C5-C6	106.3
C5-C6-C7	111.0
C5-C6-S9	104.2
C5-C6-C19	106.1
C7-C6-S9	109.4
C7-C6-C19	111.0
S9-C6-C19	114.9
C6-C7-N8	177.2
C6-S9-O10	105.4

## NCCSCN

bond	length (Å)
N1-C2	1.458
C2-C3	1.517
C3-S4	1.810
S4-C5	1.803
C5-N6	1.454

angle	value (degrees)
N1-C2-C3	110.2
C2-C3-S4	113.5
C3-S4-C5	99.8
S4-C5-N6	111.3

## C#CCC(=O)c1cccc(C(=O)OC)c1

bond	length (Å)
C1#C2	1.205
C2-C3	1.460
C3-C4	1.528
C4=O5	1.211
C4-C6	1.491
C6:C7	1.397
C7:C8	1.387
C8:C9	1.390
C9:C10	1.393
C10-C11	1.487
C11=O12	1.206
C11-O13	1.341
O13-C14	1.432
C10:C15	1.393
C15:C6	1.393

angle	value (degrees)
C1-C2-C3	178.6
C2-C3-C4	112.2
C3-C4-O5	119.8
C3-C4-C6	118.8
O5-C4-C6	121.4
C4-C6-C7	118.2
C4-C6-C15	122.1
C7-C6-C15	119.7
C6-C7-C8	120.3
C7-C8-C9	120.0
C8-C9-C10	120.0
C9-C10-C11	118.0
C9-C10-C15	120.2
C11-C10-C15	121.9